## Calculated conformers (isolated molecules, atoms numbered as in the SMILES, hydrogens last, ±0.004 eV)

### CC(C)(C)[C@@H]1C=C1c1cccs1

| conformer | shape | ΔE (eV) |
| --- | --- | --- |
| 1 | C1-C2-C5-C6 155°; C6-C7-C8-C9 178° | 0.000 |
| 2 | C1-C2-C5-C6 154°; C6-C7-C8-C9 -3° | 0.024 |

### CC(C)C1=C[C@@H]1Br

| conformer | shape | ΔE (eV) |
| --- | --- | --- |
| 1 | C1-C2-C4-C5 -8° | 0.000 |
| 2 | C1-C2-C4-C5 -126° | 0.009 |

### CC(C)C1=C[C@@H]1C(C)(C)C

| conformer | shape | ΔE (eV) |
| --- | --- | --- |
| 1 | C1-C2-C4-C5 -125°; C5-C6-C7-C8 -30° | 0.000 |
| 2 | C1-C2-C4-C5 2°; C5-C6-C7-C8 87° | 0.018 |